Calculated enthalpies of isomers (gas phase, 298.15 K):

C11H19N4O4PS (±1.3 kJ/mol)

isomer,relative enthalpy (kJ/mol)
COC(=O)c1cnnc([P@@](CSCO)[C@@H](NO)N(C)C)c1,0.0
COC(=O)c1cnnc([P@@](CSCO)[C@H](NO)N(C)C)c1,2.6

C17H26N2O3S (±1.4 kJ/mol)

isomer,relative enthalpy (kJ/mol)
C#C[C@@]1(SCC(=O)NC2CCC2)CN[C@H](C(C)=O)[C@@H](CCO)C1,0.0
C#C[C@@]1(SCC(=O)NC2CCC2)CN[C@@H](C(C)=O)[C@H](CCO)C1,23.3
C#C[C@@]1(SCC(=O)NC2CCC2)CN[C@@H](C(C)=O)[C@@H](CCO)C1,26.5
C#C[C@@]1(SCC(=O)NC2CCC2)CN[C@H](C(C)=O)[C@H](CCO)C1,31.9

C11H10N6O4 (±4 kJ/mol)

isomer,relative enthalpy (kJ/mol)
CO/C(=C(/c1cc(C(N)=O)ccn1)[N+](=O)[O-])c1ncn[nH]1,0.0
NC(=O)n1nnc([N+](=O)[O-])c1OC/N=C/c1ccccc1,74.1

C10H11ClO2 (±2 kJ/mol)

isomer,relative enthalpy (kJ/mol)
CC(=O)C[C@@H](O)c1ccc(Cl)cc1,0.0
CCC(=O)[C@@H](O)c1ccc(Cl)cc1,5.8
O=C(CCO)Cc1ccc(Cl)cc1,16.1
O=C(CCl)[C@@H](O)Cc1ccccc1,22.3
OC/C=C(\O)Cc1ccc(Cl)cc1,56.3
OC[C@@H](O)/C=C/c1ccc(Cl)cc1,70.9
COc1ccc(C/C(O)=C/Cl)cc1,86.7
COc1ccc([C@@H](O)/C=C/Cl)cc1,120.9

C11H8F4O2 (±3 kJ/mol)

isomer,relative enthalpy (kJ/mol)
O=C(F)CCC(=O)c1ccc(C(F)(F)F)cc1,0.0
O=C1OC[C@@H](c2ccc(F)cc2)[C@@H]1C(F)(F)F,33.4
O=C(/C=C(\O)C(F)(F)F)Cc1ccc(F)cc1,84.6
CCC(=O)c1cc(F)ccc1C(=O)C(F)(F)F,97.1
O=C(CF)C(=O)Cc1ccc(C(F)(F)F)cc1,106.1
O=C[C@@H](/C=C/c1ccc(F)cc1)OC(F)(F)F,148.9

C10H15Br (±0.9 kJ/mol)

isomer,relative enthalpy (kJ/mol)
C=C[C@@H](Br)C[C@H](C=C)C1CC1,0.0
C=C[C@@H](Br)C[C@@H](C=C)C1CC1,5.3

C10H8ClF3O (±1 kJ/mol)

isomer,relative enthalpy (kJ/mol)
FC(F)(F)O[C@@H]1C[C@H]1c1ccc(Cl)cc1,0.0
FC(F)(F)O[C@@H]1C[C@@H]1c1ccc(Cl)cc1,5.3

C9H11ClO (±0.9 kJ/mol)

isomer,relative enthalpy (kJ/mol)
ClC/C=C/C=C/C=C/[C@@H]1CO1,0.0
ClC\C=C/C=C/C=C/[C@@H]1CO1,6.2
ClC/C=C/C=C\C=C\[C@@H]1CO1,6.7
ClC/C=C/C=C\C=C/[C@@H]1CO1,13.9